# Reaction enthalpies from bond strengths (calculated, gas phase, 298.15 K, bond dissociation enthalpies in kJ/mol, ±2 kJ/mol)

CS(=O)(=O)CNS(=O)(=O)CC(=O)O + hydrogen sulfide (S) → CS(=O)(=O)CS + NS(=O)(=O)CC(=O)O
Broken: C-N in CS(=O)(=O)CNS(=O)(=O)CC(=O)O 391.3, S-H in hydrogen sulfide (S) 380.5
Formed: C-S in CS(=O)(=O)CS 322.5, N-H in NS(=O)(=O)CC(=O)O 455.2
ΔH = 771.8 - 777.7 = -5.9 kJ/mol

CS(=O)(=O)CNS(=O)(=O)CC=O + methane (C) → CNS(=O)(=O)CC=O + dimethyl sulfone (CS(C)(=O)=O)
Broken: N-C in CS(=O)(=O)CNS(=O)(=O)CC=O 389.0, C-H in methane (C) 438.0
Formed: N-C in CNS(=O)(=O)CC=O 374.0, C-H in dimethyl sulfone (CS(C)(=O)=O) 437.7
ΔH = 827.0 - 811.7 = 15.3 kJ/mol

CS(=O)(=O)CNS(=O)(=O)CCO + water (O) → CS(=O)(=O)CNS(=O)(=O)CO + methanol (CO)
Broken: C-C in CS(=O)(=O)CNS(=O)(=O)CCO 379.1, O-H in water (O) 496.4
Formed: C-O in CS(=O)(=O)CNS(=O)(=O)CO 400.8, C-H in methanol (CO) 401.6
ΔH = 875.5 - 802.4 = 73.1 kJ/mol